**Conformers, computed (isolated molecules, atoms numbered as in the SMILES, hydrogens last, ±0.1 kcal/mol)**

C(=N/[C@@H]1CCCS1)/c1nnsn1

{"conformer": "1", "shape": "C1-N2-C3-C4 -168°; N2-C1-C8-N9 179°", "energy_above_the_lowest_kcal_per_mol": 0.00}
{"conformer": "2", "shape": "C1-N2-C3-C4 -171°; N2-C1-C8-N9 6°", "energy_above_the_lowest_kcal_per_mol": 0.56}
{"conformer": "3", "shape": "C1-N2-C3-C4 -167°; N2-C1-C8-N9 -1°", "energy_above_the_lowest_kcal_per_mol": 0.59}
{"conformer": "4", "shape": "C1-N2-C3-C4 -168°; N2-C1-C8-N9 -177°", "energy_above_the_lowest_kcal_per_mol": 1.98}
{"conformer": "5", "shape": "C1-N2-C3-C4 -103°; N2-C1-C8-N9 24°", "energy_above_the_lowest_kcal_per_mol": 3.02}

C(=N\[C@@H]1CCCS1)/c1nnsn1

{"conformer": "1", "shape": "C1-N2-C3-C4 117°; N2-C1-C8-N9 176°", "energy_above_the_lowest_kcal_per_mol": 0.00}
{"conformer": "2", "shape": "C1-N2-C3-C4 -138°; N2-C1-C8-N9 -179°", "energy_above_the_lowest_kcal_per_mol": 0.70}
{"conformer": "3", "shape": "C1-N2-C3-C4 123°; N2-C1-C8-N9 179°", "energy_above_the_lowest_kcal_per_mol": 1.37}
{"conformer": "4", "shape": "C1-N2-C3-C4 -134°; N2-C1-C8-N9 178°", "energy_above_the_lowest_kcal_per_mol": 2.03}
{"conformer": "5", "shape": "C1-N2-C3-C4 -134°; N2-C1-C8-N9 -1°", "energy_above_the_lowest_kcal_per_mol": 2.30}